Computed enthalpies of isomers of C8H14O2S (isolated molecules, 298.15 K, machine-learned potential, ±0.5 kcal/mol)

| isomer | enthalpy above the lowest of these (kcal/mol) |
| --- | --- |
| C[S@@](=O)CC(=O)CC1CCC1 | 39.2 |
| C[C@@H](CS)OC(=O)CC1CC1 | 14.6 |
| C=CCC[C@@H](C)OC(=O)CS | 10.3 |
| CC(C)(C)/C(O)=C/C(=O)CS | 0.5 |
| CC(C)(C)CC(=O)/C=C(\O)S | 0.0 |